Acidities of CC(C)(C)N1CCOC(CO)C1 (calculated, gas phase, 298.15 K, ±0.02 eV)

ion formed	atom	deprotonation enthalpy (eV)
CC(C)(C)N1CCOC(C[O-])C1	O	16.192